## Conformers (computed, gas phase, atoms numbered as in the SMILES, hydrogens last, ±0.1 kcal/mol)

### C=C[C@@H](N)N/C=C\N(C)C

conformer: shape | ΔE (kcal/mol)
1: C1-C2-C3-N4 -7°; C2-C3-N4-H15 -66°; C2-C3-N5-C6 166°; C3-N5-C6-C7 148°; C6-C7-N8-C9 -153° | 0.00
2: C1-C2-C3-N4 136°; C2-C3-N4-H15 -173°; C2-C3-N5-C6 61°; C3-N5-C6-C7 45°; C6-C7-N8-C9 65° | 1.22
3: C1-C2-C3-N4 -8°; C2-C3-N4-H15 179°; C2-C3-N5-C6 -179°; C3-N5-C6-C7 -41°; C6-C7-N8-C9 164° | 1.48
4: C1-C2-C3-N4 125°; C2-C3-N4-H15 -173°; C2-C3-N5-C6 161°; C3-N5-C6-C7 14°; C6-C7-N8-C9 132° | 2.28

### C=C[C@@H](N)N/C=C\c1ccc(F)cc1

1: C1-C2-C3-N4 -141°; C2-C3-N4-H19 178°; C2-C3-N5-C6 168°; C3-N5-C6-C7 150°; C6-C7-C8-C9 -146° | 0.00
2: C1-C2-C3-N4 125°; C2-C3-N4-H19 -174°; C2-C3-N5-C6 68°; C3-N5-C6-C7 -153°; C6-C7-C8-C9 -34° | 0.15
3: C1-C2-C3-N4 -9°; C2-C3-N4-H19 -66°; C2-C3-N5-C6 165°; C3-N5-C6-C7 151°; C6-C7-C8-C9 34° | 0.60
4: C1-C2-C3-N4 -7°; C2-C3-N4-H19 -63°; C2-C3-N5-C6 169°; C3-N5-C6-C7 138°; C6-C7-C8-C9 138° | 1.02
5: C1-C2-C3-N4 127°; C2-C3-N4-H19 -56°; C2-C3-N5-C6 73°; C3-N5-C6-C7 -149°; C6-C7-C8-C9 -136° | 1.27